Computed proton affinities (gas phase, 298.15 K, ±2 kJ/mol):

NC(=O)c1cc(C(F)(F)F)[nH]n1:

| ion formed | atom | proton affinity (kJ/mol) |
| --- | --- | --- |
| NC(=[OH+])c1cc(C(F)(F)F)[nH]n1 | O | 872 |
| NC(=O)c1cc(C(F)(F)F)[nH][nH+]1 | N | 845 |

CC#CCC=S:

| ion formed | atom | proton affinity (kJ/mol) |
| --- | --- | --- |
| CC#CCC=[SH+] | S | 814 |

CSc1cccc(CCC(C)=O)c1:

| ion formed | atom | proton affinity (kJ/mol) |
| --- | --- | --- |
| CSc1cccc(CCC(C)=[OH+])c1 | O | 866 |
| C[SH+]c1cccc(CCC(C)=O)c1 | S | 864 |

(2-oxopropyl)benzene (CC(=O)Cc1ccccc1):

| ion formed | atom | proton affinity (kJ/mol) |
| --- | --- | --- |
| CC(=[OH+])Cc1ccccc1 | O | 855 |

CS(=O)(=O)COC(=O)c1cccc(O)c1:

| ion formed | atom | proton affinity (kJ/mol) |
| --- | --- | --- |
| CS(=O)(=O)COC(=[OH+])c1cccc(O)c1 | O | 851 |
| CS(=O)(=[OH+])COC(=O)c1cccc(O)c1 | O | 837 |
| CS(=O)(=O)C[OH+]C(=O)c1cccc(O)c1 | O | 763 |
| CS(=O)(=O)COC(=O)c1cccc([OH2+])c1 | O | 732 |